# Isomers (computed, isolated molecules, 298.15 K, from a machine-learned potential, ±0.013 eV)

## C15H15N5OS

isomer,ΔH relative to the lowest isomer listed (eV)
C[C@@](S)(Nc1ccc[nH]1)c1cnc2cc(/C=N\O)ccc2n1,0.077
C[C@@](S)(Nc1ccc[nH]1)c1cnc2cc(/C=N/O)ccc2n1,0.000

## C14H13FO

isomer,ΔH relative to the lowest isomer listed (eV)
CC(=O)/C=C/C=C\C=C\c1ccc(F)cc1,0.066
CC(=O)/C=C/C=C/C=C\c1ccc(F)cc1,0.106
CC(=O)/C=C/C=C/C=C/c1ccc(F)cc1,0.000
CC(=O)/C=C/C=C\C=C/c1ccc(F)cc1,0.183